**Computed conformers (gas phase, atoms numbered as in the SMILES, hydrogens last, machine-learned potential, ±0.1 kcal/mol)**

FC(F)(F)[C@@]12CCOCC[C@@H]1NCSC2:

conformer: shape, ΔE (kcal/mol)
1: F1-C2-C5-C6 60°, 0.00
2: F1-C2-C5-C6 70°; C2 on C5 axial; C6 on C5 equatorial; C10 on C11 axial, 1.89
3: F1-C2-C5-C6 54°, 2.41
4: F1-C2-C5-C6 -57°, 3.67
5: F1-C2-C5-C6 -171°, 6.23

FC(F)(F)[C@@]12CCOCC[C@H]1NCSC2:

1: F1-C2-C5-C6 60°; C2 on C5 axial; C6 on C5 equatorial; C10 on C11 equatorial, 0.00
2: F1-C2-C5-C6 -171°; C2 on C5 axial; C6 on C5 equatorial; C10 on C11 equatorial, 4.08
3: F1-C2-C5-C6 177°; C2 on C5 axial; C6 on C5 equatorial; C10 on C11 equatorial, 4.47
4: F1-C2-C5-C6 168°, 5.77
5: F1-C2-C5-C6 178°, 7.86

FC(F)(F)[C@@]12CCSCC[C@H]1CC2:

1: F1-C2-C5-C6 -60°, 0.00
2: F1-C2-C5-C6 -177°, 3.01
3: F1-C2-C5-C6 -180°, 5.58

FC(F)(F)[C@@]12NCCCC[C@@H]1CNCO2:

1: F1-C2-C5-N6 -68°, 0.00
2: F1-C2-C5-N6 54°; C2 on C5 axial; N6 on C5 equatorial; C10 on C11 axial, 1.53
3: F1-C2-C5-N6 42°, 3.29
4: F1-C2-C5-N6 60°; C2 on C5 axial; N6 on C5 equatorial; C10 on C11 axial, 5.20
5: F1-C2-C5-N6 46°, 7.12

FC(F)(F)[C@@]12NCCCC[C@H]1CNCO2:

1: F1-C2-C5-N6 65°; C2 on C5 axial; N6 on C5 equatorial; C10 on C11 equatorial, 0.00
2: F1-C2-C5-N6 178°; C2 on C5 axial; N6 on C5 equatorial; C10 on C11 equatorial, 2.43
3: F1-C2-C5-N6 173°, 2.89
4: F1-C2-C5-N6 174°; C2 on C5 axial; N6 on C5 equatorial; C10 on C11 equatorial, 4.25
5: F1-C2-C5-N6 -66°; C2 on C5 axial; N6 on C5 equatorial; C10 on C11 equatorial, 5.81

FC(F)(F)[C@@H]1[C@@H](Br)[C@H](/N=C/c2nn[nH]n2)C[C@H]2CC[C@]21F:

1: F1-C2-C5-C6 159°; C6-C8-N9-C10 124°; N9-C10-C11-N12 -180°; C2 on C5 equatorial; Br7 on C6 equatorial; N9 on C8 equatorial; C18 on C17 axial; C19 on C20 axial; F21 on C20 axial, 0.00
2: F1-C2-C5-C6 159°; C6-C8-N9-C10 121°; N9-C10-C11-N12 -3°, 0.52
3: F1-C2-C5-C6 73°; C6-C8-N9-C10 118°; N9-C10-C11-N12 -177°, 2.41
4: F1-C2-C5-C6 49°; C6-C8-N9-C10 119°; N9-C10-C11-N12 176°, 2.72
5: F1-C2-C5-C6 -45°; C6-C8-N9-C10 114°; N9-C10-C11-N12 -2°, 2.92